Calculated tautomeric equilibria (isolated molecules, 298.15 K, ±0.018 eV):

tautomer A	tautomer B	ΔH (A to B) (eV)	ΔG (A to B) (eV)	B at equilibrium (%)
CC(O)=NC1CCNC1	CC(=O)NC1CCNC1	-0.426	-0.511	>99
C=C(O)NC1CCNC1	CC(=O)NC1CCNC1	-1.051	-1.145	>99